Computed bond dissociation enthalpies (isolated molecules, 298.15 K, ±0.5 kcal/mol):

C[Si](C)(C)C(O)CCC#N

bond: radicals formed, bond dissociation enthalpy (kcal/mol)
C-C: [CH2]C(O)[Si](C)(C)C + [CH2]C#N, 81.3
C-Si: C[Si](C)C + N#CCC[CH]O, 82.1
C-C: C[Si](C)(C)[CH]O + [CH2]CC#N, 82.7
C-H: C[Si](C)(C)[C](O)CCC#N + [H], 87.9
C-O: C[Si](C)(C)[CH]CCC#N + [OH], 89.7
C-Si: [CH3] + C[Si](C)C(O)CCC#N, 92.8
C-H: C[Si](C)(C)C(O)C[CH]C#N + [H], 93.4
O-H: C[Si](C)(C)C([O])CCC#N + [H], 94.6
C-H: C[Si](C)(C)C(O)[CH]CC#N + [H], 97.9
C-H: [CH2][Si](C)(C)C(O)CCC#N + [H], 101.0
C-C: [CH2]CC(O)[Si](C)(C)C + [C]#N, 121.4

C[Si](C)(C)C(O)CCC(=O)O

C-Si: C[Si](C)C + O=C(O)CC[CH]O, 79.5
C-C: C[Si](C)(C)[CH]O + [CH2]CC(=O)O, 81.4
C-C: [CH2]C(O)[Si](C)(C)C + [CH2]C(=O)O, 84.0
C-H: C[Si](C)(C)[C](O)CCC(=O)O + [H], 88.5
C-O: C[Si](C)(C)[CH]CCC(=O)O + [OH], 89.9
C-H: C[Si](C)(C)C(O)C[CH]C(=O)O + [H], 92.9
C-Si: [CH3] + C[Si](C)C(O)CCC(=O)O, 93.3
C-C: [CH2]CC(O)[Si](C)(C)C + O=[C]O, 93.3
O-H: C[Si](C)(C)C([O])CCC(=O)O + [H], 94.2
C-H: C[Si](C)(C)C(O)[CH]CC(=O)O + [H], 95.5
C-H: [CH2][Si](C)(C)C(O)CCC(=O)O + [H], 101.3
O-H: C[Si](C)(C)C(O)CCC([O])=O + [H], 109.9
C-O: C[Si](C)(C)C(O)CC[C]=O + [OH], 110.1

C[Si](C)(C)C(O)CCCl

C-C: C[Si](C)(C)[CH]O + [CH2]CCl, 80.7
C-Si: C[Si](C)C + O[CH]CCCl, 81.5
C-Cl: [CH2]CC(O)[Si](C)(C)C + [Cl], 84.7
C-C: [CH2]C(O)[Si](C)(C)C + [CH2]Cl, 86.1
C-H: C[Si](C)(C)[C](O)CCCl + [H], 88.3
C-O: C[Si](C)(C)[CH]CCCl + [OH], 88.9
C-Si: [CH3] + C[Si](C)C(O)CCCl, 92.7
O-H: C[Si](C)(C)C([O])CCCl + [H], 94.3
C-H: C[Si](C)(C)C(O)[CH]CCl + [H], 95.7
C-H: C[Si](C)(C)C(O)C[CH]Cl + [H], 98.3
C-H: [CH2][Si](C)(C)C(O)CCCl + [H], 100.9